Bonds broken and formed (calculated, isolated molecules, 298.15 K, bond dissociation enthalpies in kJ/mol, from a machine-learned potential, ±2 kJ/mol):

CNC(=O)NCS + methane, C -> methanethiol, CS + CNC(=O)NC: ΔH 28.4 kJ/mol
  broken: S-C in CNC(=O)NCS 292.6, C-H in methane, C 438.0
  formed: S-C in methanethiol, CS 311.1, C-H in CNC(=O)NC 391.1

CC#CCC(=O)N=[N+]=[N-] + hydrogen chloride, Cl -> [N-]=[N+]=NC(=O)CC#CCCl + hydrogen, [H][H]: ΔH 85.2 kJ/mol
  broken: C-H in CC#CCC(=O)N=[N+]=[N-] 383.0, Cl-H in hydrogen chloride, Cl 431.1
  formed: C-Cl in [N-]=[N+]=NC(=O)CC#CCCl 293.5, H-H in hydrogen, [H][H] 435.4

C=CCC(O)CC#N + hydrogen peroxide, OO -> N#CCO + C=CCC(O)O: ΔH -219.2 kJ/mol
  broken: C-C in C=CCC(O)CC#N 337.6, O-O in hydrogen peroxide, OO 209.5
  formed: C-O in N#CCO 348.4, C-O in C=CCC(O)O 417.9